Computed positions (Å), a molecule relaxed and distorted. Atoms in the order of the SMILES, hydrogens last

# C#CC/N=C/C=C\C1CCC1

Relaxed:
atom x y z
C1 -5.474 0.208 0.385
C2 -4.480 -0.287 0.848
C3 -3.263 -0.871 1.416
N4 -2.413 -1.420 0.368
C5 -1.265 -0.878 0.240
C6 -0.332 -1.355 -0.771
C7 0.895 -0.856 -0.991
C8 1.566 0.265 -0.285
C9 2.147 1.421 -1.143
C10 3.347 1.479 -0.176
C11 3.007 0.035 0.246
H12 -6.353 0.639 -0.026
H13 -2.745 -0.111 2.013
H14 -3.543 -1.687 2.083
H15 -0.958 -0.047 0.882
H16 -0.696 -2.178 -1.373
H17 1.483 -1.311 -1.782
H18 0.950 0.680 0.509
H19 2.449 1.051 -2.123
H20 1.533 2.309 -1.272
H21 4.331 1.670 -0.597
H22 3.166 2.180 0.637
H23 3.119 -0.246 1.290
H24 3.528 -0.690 -0.379

5.235 eV higher:
atom x y z
C1 -5.465 0.291 0.355
C2 -4.486 -0.335 0.841
C3 -3.229 -0.889 1.566
N4 -2.372 -1.372 0.424
C5 -1.150 -0.846 0.166
C6 -0.202 -1.355 -0.784
C7 0.736 -0.838 -1.058
C8 1.562 0.293 -0.177
C9 2.088 1.388 -1.170
C10 3.364 1.464 -0.168
C11 2.980 0.006 0.235
H12 -6.407 0.556 -0.054
H13 -2.679 -0.109 1.974
H14 -3.470 -1.777 2.233
H15 -0.995 0.032 0.821
H16 -0.572 -2.077 -1.281
H17 1.466 -1.210 -1.804
H18 0.938 0.685 0.448
H19 2.491 1.137 -2.161
H20 1.533 2.306 -1.216
H21 4.357 1.579 -0.607
H22 3.182 2.172 0.745
H23 2.996 -0.337 1.336
H24 3.516 -0.646 -0.397